# Computed geometry and vibrations (isolated molecules, Å, at the energy minimum)

## CC(=O)CC(=O)N=[N+]=[N-], C4H5N3O2

Harmonic vibrations (cm^-1): 36, 59, 84, 110, 165, 181, 311, 385, 462, 506, 531, 585, 640, 759, 841, 860, 914, 989, 1041, 1148, 1191, 1209, 1281, 1345, 1400, 1452, 1474, 1487, 1773, 1792, 2216, 3046, 3068, 3116, 3127, 3168
Zero-point energy: 2.650 eV
Entropy at 298.15 K (vibrations below 60 cm^-1 counted as 60): 404.4 J/(mol K)
Rotational constants (GHz): 4.060, 0.896, 0.843

14
CC(=O)CC(=O)N=[N+]=[N-] C4H5N3O2
C 0.0878 2.4062 -0.0837
N -1.0092 -1.8804 -0.1649
H 0.2681 3.0168 -0.9622
H 0.7707 2.6865 0.7177
N -1.0127 -4.0568 -1.1067
O 1.2638 -2.1152 0.2494
H 1.0718 0.1756 1.3846
H -0.6969 0.1619 1.3206
C 0.2115 -0.0160 0.7445
C 0.2690 -1.4385 0.2694
O 0.4110 0.5630 -1.5634
H -0.9264 2.5767 0.2791
N -0.9612 -3.0322 -0.6526
C 0.2526 0.9524 -0.4319

## CC(=O)CCC(=O)N=[N+]=[N-], C5H7N3O2

Harmonic vibrations (cm^-1): 22, 45, 81, 115, 131, 146, 241, 288, 323, 449, 469, 511, 533, 593, 622, 692, 774, 850, 925, 949, 995, 1037, 1077, 1122, 1194, 1219, 1232, 1262, 1380, 1398, 1416, 1451, 1459, 1474, 1486, 1768, 1779, 2213, 3043, 3049, 3066, 3100, 3115, 3124, 3166
Zero-point energy: 3.433 eV
Entropy at 298.15 K (vibrations below 60 cm^-1 counted as 60): 426.4 J/(mol K)
Rotational constants (GHz): 3.258, 0.680, 0.648

17
CC(=O)CCC(=O)N=[N+]=[N-] C5H7N3O2
N 4.5202 -0.8892 0.6806
H -1.7551 -0.0993 -1.3904
N 2.7577 -0.3937 -0.8265
H -1.1908 -1.1912 -0.1402
C 0.3892 -0.2679 -1.2900
C -2.2349 0.7791 1.3509
H 0.4401 -1.0162 -2.0825
N 3.6534 -0.6690 0.0024
H -2.3458 1.7128 1.8923
O -0.3262 1.8116 0.3690
H 0.6312 0.6940 -1.7383
C 1.4582 -0.5973 -0.2858
O 1.2557 -1.0043 0.8312
C -1.1022 0.8821 0.3684
H -2.0104 -0.0254 2.0525
C -0.9762 -0.2456 -0.6379
H -3.1641 0.5194 0.8443

## CC(=O)N=[N+]=[N-], C2H3N3O

Harmonic vibrations (cm^-1): 76, 124, 165, 382, 506, 558, 604, 671, 888, 1005, 1060, 1188, 1247, 1407, 1478, 1484, 1780, 2212, 3064, 3138, 3184
Zero-point energy: 1.625 eV
Entropy at 298.15 K (vibrations below 60 cm^-1 counted as 60): 327.8 J/(mol K)
Rotational constants (GHz): 10.757, 2.546, 2.085

9
CC(=O)N=[N+]=[N-] C2H3N3O
H 0.7659 -1.1353 -1.3794
N -1.9570 2.4966 0.4919
N -1.1616 1.7961 0.1221
H 1.8685 -0.5093 -0.1655
O -0.9365 -0.5363 1.1467
C 0.9183 -1.0204 -0.3081
N -0.2465 1.0903 -0.3556
H 0.9346 -1.9891 0.1775
C -0.1857 -0.1925 0.2703

## CCCC(=O)N=[N+]=[N-], C4H7N3O

Harmonic vibrations (cm^-1): 40, 91, 134, 142, 212, 284, 323, 442, 512, 544, 600, 686, 808, 882, 908, 917, 1067, 1082, 1108, 1157, 1221, 1254, 1307, 1381, 1407, 1421, 1462, 1492, 1508, 1518, 1774, 2211, 3040, 3044, 3056, 3087, 3098, 3117, 3129
Zero-point energy: 3.191 eV
Entropy at 298.15 K (vibrations below 60 cm^-1 counted as 60): 380.3 J/(mol K)
Rotational constants (GHz): 6.065, 1.033, 0.973

15
CCCC(=O)N=[N+]=[N-] C4H7N3O
H 0.0141 1.8765 1.5521
C -0.8016 0.4915 0.1536
N -1.4991 -1.1605 -1.4676
H 2.1140 0.6301 2.0405
N -1.0257 -2.4492 -3.4009
C 1.2789 0.1358 1.5475
C -0.4147 -0.3326 -1.0429
H -1.5132 1.2381 -0.2080
H 0.9686 1.6915 0.0920
H 0.7163 -0.4076 2.3076
H 1.6874 -0.5870 0.8431
H -1.3589 -0.1484 0.8397
C 0.3892 1.1452 0.8357
O 0.6510 -0.3030 -1.6041
N -1.2063 -1.8204 -2.4883

## Cc1ccc(CC(=O)N=[N+]=[N-])cc1, C9H9N3O

Harmonic vibrations (cm^-1): 10, 22, 31, 52, 108, 156, 166, 258, 313, 364, 405, 412, 452, 502, 513, 585, 639, 651, 708, 735, 790, 832, 852, 868, 884, 961, 963, 986, 1012, 1042, 1066, 1110, 1135, 1202, 1204, 1222, 1244, 1268, 1316, 1331, 1352, 1418, 1446, 1480, 1496, 1503, 1555, 1626, 1665, 1769, 2210, 3040, 3078, 3106, 3129, 3141, 3169, 3172, 3185, 3189
Zero-point energy: 4.593 eV
Entropy at 298.15 K (vibrations below 60 cm^-1 counted as 60): 463.8 J/(mol K)
Rotational constants (GHz): 1.706, 0.403, 0.383

22
Cc1ccc(CC(=O)N=[N+]=[N-])cc1 C9H9N3O
C 0.3591 0.2160 0.8337
C 1.2889 0.1793 -0.2056
C -0.6511 -1.7904 -0.0549
H 1.9752 -0.8469 -1.9533
H 0.4003 -2.5560 -3.1131
C 0.3922 1.3414 1.8403
H -0.2126 1.0846 2.7080
N -2.0352 3.5838 0.5840
H -0.6902 -3.4816 -2.0797
N -2.5352 4.4496 0.0732
C 0.2771 -1.8368 -1.0913
H 2.0438 0.9523 -0.2738
O 0.5210 3.4962 0.7678
C -0.6139 -0.7753 0.8962
H 1.0538 -3.6620 -1.9133
H 1.4118 1.5502 2.1554
H -1.4139 -2.5552 0.0114
C -0.1487 2.5994 1.2137
N -1.5738 2.5813 1.1720
C 0.2557 -2.9444 -2.1060
C 1.2462 -0.8335 -1.1532
H -1.3505 -0.7519 1.6885

## N#CCC(=O)N=[N+]=[N-], C3H2N4O

Harmonic vibrations (cm^-1): 27, 87, 147, 180, 342, 348, 467, 507, 574, 614, 728, 894, 948, 981, 1154, 1218, 1282, 1327, 1458, 1776, 2222, 2308, 3072, 3146
Zero-point energy: 1.600 eV
Entropy at 298.15 K (vibrations below 60 cm^-1 counted as 60): 364.4 J/(mol K)
Rotational constants (GHz): 4.438, 1.315, 1.062

10
N#CCC(=O)N=[N+]=[N-] C3H2N4O
N 0.4785 0.1653 -1.1406
C -0.6040 0.3360 1.0168
C 0.6226 0.9061 1.5666
N 1.5909 1.3461 2.0173
O -0.8929 -1.5632 -0.4158
C -0.3728 -0.4950 -0.2307
H -1.2844 1.1491 0.7601
H -1.0866 -0.2984 1.7547
N 0.8877 -1.0356 -3.1459
N 0.6610 -0.5104 -2.1826